**Conformers, computed (gas phase, atoms numbered as in the SMILES, hydrogens last, from a machine-learned potential, ±0.4 kJ/mol)**

CCO[C@H]1CC[C@H](/N=C/[C@H]2O[C@@H]2Cl)O[C@@]2(CC)CSC[C@@H](C)[C@H]2C1:

conformer: shape | relative energy (kJ/mol)
1: C1-C2-O3-C4 178°; C2-O3-C4-C5 80°; C6-C7-N8-C9 -113°; N8-C9-C10-O11 -34°; O14-C15-C16-C17 -58°; O14 on C15 equatorial; C16 on C15 axial; C22 on C21 equatorial; C24 on C23 axial | 0.0
2: C1-C2-O3-C4 82°; C2-O3-C4-C5 84°; C6-C7-N8-C9 -114°; N8-C9-C10-O11 145°; O14-C15-C16-C17 -48° | 1.1
3: C1-C2-O3-C4 180°; C2-O3-C4-C5 81°; C6-C7-N8-C9 -111°; N8-C9-C10-O11 147°; O14-C15-C16-C17 -169° | 3.3
4: C1-C2-O3-C4 174°; C2-O3-C4-C5 79°; C6-C7-N8-C9 -112°; N8-C9-C10-O11 -43°; O14-C15-C16-C17 -48° | 6.1
5: C1-C2-O3-C4 -169°; C2-O3-C4-C5 -55°; C6-C7-N8-C9 -112°; N8-C9-C10-O11 146°; O14-C15-C16-C17 -47° | 6.2

CCO[C@H]1CC[C@H](/N=C\[C@H]2O[C@@H]2Cl)O[C@]2(CC)CSC[C@@H](C)[C@H]2C1:

1: C1-C2-O3-C4 -179°; C2-O3-C4-C5 82°; C6-C7-N8-C9 81°; N8-C9-C10-O11 161°; O14-C15-C16-C17 -52°; O14 on C15 equatorial; C16 on C15 axial; C22 on C21 axial; C24 on C23 equatorial | 0.0
2: C1-C2-O3-C4 -84°; C2-O3-C4-C5 155°; C6-C7-N8-C9 -89°; N8-C9-C10-O11 162°; O14-C15-C16-C17 82°; O14 on C15 equatorial; C16 on C15 axial; C22 on C21 axial; C24 on C23 equatorial | 2.2
3: C1-C2-O3-C4 71°; C2-O3-C4-C5 138°; C6-C7-N8-C9 -170°; N8-C9-C10-O11 -160°; O14-C15-C16-C17 -70°; O14 on C15 equatorial; C16 on C15 axial; C22 on C21 axial; C24 on C23 equatorial | 7.1
4: C1-C2-O3-C4 -173°; C2-O3-C4-C5 -60°; C6-C7-N8-C9 -93°; N8-C9-C10-O11 57°; O14-C15-C16-C17 -60°; O14 on C15 equatorial; C16 on C15 axial; C22 on C21 axial; C24 on C23 equatorial | 7.4
5: C1-C2-O3-C4 178°; C2-O3-C4-C5 156°; C6-C7-N8-C9 103°; N8-C9-C10-O11 82°; O14-C15-C16-C17 -72°; O14 on C15 equatorial; C16 on C15 axial; C22 on C21 axial; C24 on C23 equatorial | 16.4

CCO[C@H]1CC[C@H](/N=C/c2cnco2)C[C@H]1COc1ccnnn1:

1: C1-C2-O3-C4 171°; C2-O3-C4-C5 73°; C6-C7-N8-C9 117°; N8-C9-C10-C11 179°; C15-C16-C17-O18 -176°; O3 on C4 axial; N8 on C7 axial; C17 on C16 equatorial | 0.0
2: C1-C2-O3-C4 172°; C2-O3-C4-C5 73°; C6-C7-N8-C9 121°; N8-C9-C10-C11 -2°; C15-C16-C17-O18 -65°; O3 on C4 axial; N8 on C7 axial; C17 on C16 equatorial | 0.2
3: C1-C2-O3-C4 170°; C2-O3-C4-C5 73°; C6-C7-N8-C9 120°; N8-C9-C10-C11 -1°; C15-C16-C17-O18 -67°; O3 on C4 axial; N8 on C7 axial; C17 on C16 equatorial | 1.4
4: C1-C2-O3-C4 85°; C2-O3-C4-C5 88°; C6-C7-N8-C9 119°; N8-C9-C10-C11 0°; C15-C16-C17-O18 -67°; O3 on C4 axial; N8 on C7 axial; C17 on C16 equatorial | 5.3
5: C1-C2-O3-C4 -63°; C2-O3-C4-C5 175°; C6-C7-N8-C9 119°; N8-C9-C10-C11 1°; C15-C16-C17-O18 -56°; O3 on C4 equatorial; N8 on C7 equatorial; C17 on C16 axial | 9.4

CCO[C@H]1CC[C@H](/N=C\c2cnco2)C[C@H]1COc1ccnnn1:

1: C1-C2-O3-C4 -116°; C2-O3-C4-C5 73°; C6-C7-N8-C9 151°; N8-C9-C10-C11 13°; C15-C16-C17-O18 -66°; O3 on C4 axial; N8 on C7 axial; C17 on C16 equatorial | 0.0
2: C1-C2-O3-C4 -73°; C2-O3-C4-C5 115°; C6-C7-N8-C9 157°; N8-C9-C10-C11 179°; C15-C16-C17-O18 -175°; O3 on C4 axial; N8 on C7 axial; C17 on C16 equatorial | 0.6
3: C1-C2-O3-C4 -180°; C2-O3-C4-C5 124°; C6-C7-N8-C9 154°; N8-C9-C10-C11 -178°; C15-C16-C17-O18 -63°; O3 on C4 axial; N8 on C7 axial; C17 on C16 equatorial | 1.3
4: C1-C2-O3-C4 -71°; C2-O3-C4-C5 109°; C6-C7-N8-C9 161°; N8-C9-C10-C11 175°; C15-C16-C17-O18 -53°; O3 on C4 axial; N8 on C7 axial; C17 on C16 equatorial | 3.3
5: C1-C2-O3-C4 -73°; C2-O3-C4-C5 115°; C6-C7-N8-C9 87°; N8-C9-C10-C11 177°; C15-C16-C17-O18 -63°; O3 on C4 axial; N8 on C7 axial; C17 on C16 equatorial | 4.5

CCO[C@H]1CC[C@H](NC(=O)N2CCN[C@H]2[N+](=O)[O-])CNC1:

1: C1-C2-O3-C4 83°; C2-O3-C4-C5 92°; C6-C7-N8-C9 153°; C7-N8-C9-O10 -7°; N8-C9-N11-C12 174°; hydrogen bond N8-H···O17 2.08 Å | 0.0
2: C1-C2-O3-C4 -171°; C2-O3-C4-C5 -50°; C6-C7-N8-C9 161°; C7-N8-C9-O10 -7°; N8-C9-N11-C12 177°; hydrogen bond N8-H···O17 2.13 Å; hydrogen bond N14-H···O18 2.10 Å | 5.4
3: C1-C2-O3-C4 171°; C2-O3-C4-C5 70°; C6-C7-N8-C9 153°; C7-N8-C9-O10 -8°; N8-C9-N11-C12 171°; hydrogen bond N8-H···O18 2.06 Å | 6.3
4: C1-C2-O3-C4 179°; C2-O3-C4-C5 81°; C6-C7-N8-C9 149°; C7-N8-C9-O10 5°; N8-C9-N11-C12 14° | 9.3
5: C1-C2-O3-C4 -63°; C2-O3-C4-C5 176°; C6-C7-N8-C9 161°; C7-N8-C9-O10 -3°; N8-C9-N11-C12 177°; hydrogen bond N8-H···O17 2.12 Å; hydrogen bond N14-H···O18 2.10 Å | 10.7

CCO[C@H]1CC[C@@H](NC(=O)N2CCN[C@H]2[N+](=O)[O-])CNC1:

1: C1-C2-O3-C4 176°; C2-O3-C4-C5 79°; C6-C7-N8-C9 -162°; C7-N8-C9-O10 8°; N8-C9-N11-C12 13° | 0.0
2: C1-C2-O3-C4 179°; C2-O3-C4-C5 -72°; C6-C7-N8-C9 -71°; C7-N8-C9-O10 -8°; N8-C9-N11-C12 170°; hydrogen bond N8-H···O18 2.11 Å | 2.9
3: C1-C2-O3-C4 84°; C2-O3-C4-C5 84°; C6-C7-N8-C9 -74°; C7-N8-C9-O10 -10°; N8-C9-N11-C12 169°; hydrogen bond N8-H···O17 2.15 Å | 3.5
4: C1-C2-O3-C4 -83°; C2-O3-C4-C5 147°; C6-C7-N8-C9 -76°; C7-N8-C9-O10 -6°; N8-C9-N11-C12 177°; hydrogen bond N8-H···O18 2.11 Å; hydrogen bond N14-H···O17 2.10 Å | 10.4
5: C1-C2-O3-C4 -83°; C2-O3-C4-C5 149°; C6-C7-N8-C9 -125°; C7-N8-C9-O10 8°; N8-C9-N11-C12 -170° | 14.2